A distorted molecule: computed positions (Å) and forces (eV/Å, ±0.009); atoms in the order of the SMILES, hydrogens last

## Cc1ccc([C@H](C=O)CC(N)=O)cc1

Energy above the relaxed shape: 6.858 eV

atom  x (Å)   y (Å)   z (Å)   Fx (eV/Å)  Fy (eV/Å)  Fz (eV/Å)
C1    2.839   2.475   2.385   -5.712     5.638      -4.009
C2    1.760   1.887   1.431   4.331      -0.418     1.045
C3    0.760   1.088   1.913   6.857      5.730      10.212
C4    0.017   0.410   1.233   -12.173    -7.504     -6.080
C5    0.009   0.372   -0.196  2.189      -0.042     2.328
C6    -0.927  -0.516  -1.147  2.372      1.608      2.724
C7    -2.180  0.143   -0.821  -4.461     -4.948     1.169
O8    -3.097  -0.611  -0.336  1.944      2.342      -0.908
C9    -0.811  -2.043  -0.861  4.428      2.561      0.457
C10   -1.446  -2.812  -1.974  12.696     7.099      0.531
N11   -2.451  -3.287  -1.685  -18.777    -5.244     7.386
O12   -0.866  -2.841  -2.987  2.581      -0.578     -5.560
C13   1.153   1.093   -0.540  -3.025     -3.215     -10.568
C14   2.078   1.745   0.103   0.857      2.801      2.955
H15   2.234   2.865   3.161   0.430      -0.065     1.780
H16   3.209   3.452   1.856   -0.695     -1.374     0.759
H17   3.678   2.007   2.478   4.390      -3.577     1.381
H18   0.804   1.007   3.087   -0.763     0.260      -2.241
H19   -0.980  -0.001  1.701   2.179      0.067      -0.456
H20   -0.539  -0.231  -2.078  0.251      0.078      -1.732
H21   -2.468  1.142   -0.985  0.404      1.503      -0.296
H22   -1.120  -2.222  0.137   -0.659     -0.355     0.790
H23   0.412   -2.160  -0.825  -3.102     -0.231     -0.451
H24   -3.131  -3.640  -2.305  0.069      -0.829     -1.500
H25   -3.111  -2.801  -0.903  2.818      -1.411     -1.829
H26   1.258   1.047   -1.771  0.182      0.261      2.807
H27   2.868   2.345   -0.287  0.390      -0.158     -0.698